**Calculated bond lengths and angles (isolated molecules, atoms numbered as in the SMILES, hydrogens last)**

CCOc1cc([C@](C)(N)CO)cc(S(C)(=O)=O)c1S(C)(=O)=O

| bond | length (Å) |
| --- | --- |
| C1-C2 | 1.511 |
| C2-O3 | 1.434 |
| O3-C4 | 1.348 |
| C4:C5 | 1.400 |
| C5:C6 | 1.384 |
| C6-C7 | 1.524 |
| C7-C8 | 1.527 |
| C7-N9 | 1.469 |
| C7-C10 | 1.535 |
| C10-O11 | 1.405 |
| C6:C12 | 1.399 |
| C12:C13 | 1.384 |
| C13-S14 | 1.802 |
| S14-C15 | 1.762 |
| S14=O16 | 1.432 |
| S14=O17 | 1.436 |
| C13:C18 | 1.411 |
| C18-S19 | 1.789 |
| S19-C20 | 1.757 |
| S19=O21 | 1.430 |
| S19=O22 | 1.432 |
| C18:C4 | 1.401 |
| C1-H23 | 1.087 |
| C1-H24 | 1.089 |
| C1-H25 | 1.089 |
| C2-H26 | 1.086 |
| C2-H27 | 1.092 |
| C5-H28 | 1.078 |
| C8-H29 | 1.088 |
| C8-H30 | 1.089 |
| C8-H31 | 1.090 |
| N9-H32 | 1.013 |
| N9-H33 | 1.011 |
| C10-H34 | 1.090 |
| C10-H35 | 1.098 |
| O11-H36 | 0.966 |
| C12-H37 | 1.080 |
| C15-H38 | 1.082 |
| C15-H39 | 1.089 |
| C15-H40 | 1.087 |
| C20-H41 | 1.088 |
| C20-H42 | 1.087 |
| C20-H43 | 1.087 |

| angle | value (degrees) |
| --- | --- |
| C1-C2-O3 | 111.9 |
| C2-O3-C4 | 118.9 |
| O3-C4-C5 | 122.0 |
| O3-C4-C18 | 117.3 |
| C5-C4-C18 | 120.6 |
| C4-C5-C6 | 120.9 |
| C5-C6-C7 | 122.8 |
| C5-C6-C12 | 118.3 |
| C7-C6-C12 | 118.9 |
| C6-C7-C8 | 108.9 |
| C6-C7-N9 | 112.8 |
| C6-C7-C10 | 111.9 |
| C8-C7-N9 | 108.1 |
| C8-C7-C10 | 109.8 |

CCOc1cc(C(C)C)nc(COC(C)=O)n1

| bond | length (Å) |
| --- | --- |
| C1-C2 | 1.512 |
| C2-O3 | 1.439 |
| O3-C4 | 1.335 |
| C4:C5 | 1.398 |
| C5:C6 | 1.379 |
| C6-C7 | 1.505 |
| C7-C8 | 1.527 |
| C7-C9 | 1.527 |
| C6:N10 | 1.348 |
| N10:C11 | 1.322 |
| C11-C12 | 1.508 |
| C12-O13 | 1.420 |
| O13-C14 | 1.348 |
| C14-C15 | 1.498 |
| C14=O16 | 1.203 |
| C11:N17 | 1.335 |
| N17:C4 | 1.324 |
| C1-H18 | 1.089 |
| C1-H19 | 1.088 |
| C1-H20 | 1.090 |
| C2-H21 | 1.088 |
| C2-H22 | 1.087 |
| C5-H23 | 1.079 |
| C7-H24 | 1.092 |
| C8-H25 | 1.089 |
| C8-H26 | 1.090 |
| C8-H27 | 1.089 |
| C9-H28 | 1.089 |
| C9-H29 | 1.090 |
| C9-H30 | 1.090 |
| C12-H31 | 1.088 |
| C12-H32 | 1.086 |
| C15-H33 | 1.084 |
| C15-H34 | 1.089 |
| C15-H35 | 1.087 |

| angle | value (degrees) |
| --- | --- |
| C1-C2-O3 | 111.4 |
| C2-O3-C4 | 117.5 |
| O3-C4-C5 | 117.5 |
| O3-C4-N17 | 120.0 |
| C5-C4-N17 | 122.5 |
| C4-C5-C6 | 116.8 |
| C5-C6-C7 | 122.0 |
| C5-C6-N10 | 121.4 |
| C7-C6-N10 | 116.6 |
| C6-C7-C8 | 110.2 |
| C6-C7-C9 | 110.4 |
| C8-C7-C9 | 110.8 |
| C6-N10-C11 | 116.3 |
| N10-C11-C12 | 114.8 |

CCOc1cc([C@H](C)c2nnc[nH]2)cn1B(O)O

| bond | length (Å) |
| --- | --- |
| C1-C2 | 1.506 |
| C2-O3 | 1.430 |
| O3-C4 | 1.353 |
| C4:C5 | 1.364 |
| C5:C6 | 1.441 |
| C6-C7 | 1.501 |
| C7-C8 | 1.529 |
| C7-C9 | 1.497 |
| C9:N10 | 1.308 |
| N10:N11 | 1.386 |
| N11:C12 | 1.304 |
| C12:N13 | 1.361 |
| C6:C14 | 1.363 |
| C14:N15 | 1.396 |
| N15-B16 | 1.454 |
| B16-O17 | 1.359 |
| B16-O18 | 1.355 |
| N15:C4 | 1.378 |
| N13:C9 | 1.362 |
| C1-H19 | 1.088 |
| C1-H20 | 1.088 |
| C1-H21 | 1.088 |
| C2-H22 | 1.092 |
| C2-H23 | 1.092 |
| C5-H24 | 1.076 |
| C7-H25 | 1.092 |
| C8-H26 | 1.088 |
| C8-H27 | 1.089 |
| C8-H28 | 1.090 |
| C12-H29 | 1.075 |
| N13-H30 | 1.005 |
| C14-H31 | 1.075 |
| O17-H32 | 0.958 |
| O18-H33 | 0.963 |

| angle | value (degrees) |
| --- | --- |
| C1-C2-O3 | 107.8 |
| C2-O3-C4 | 114.3 |
| O3-C4-C5 | 132.1 |
| O3-C4-N15 | 117.3 |
| C5-C4-N15 | 110.6 |
| C4-C5-C6 | 106.1 |
| C5-C6-C7 | 125.1 |
| C5-C6-C14 | 107.4 |
| C7-C6-C14 | 127.5 |
| C6-C7-C8 | 112.7 |
| C6-C7-C9 | 110.3 |
| C8-C7-C9 | 110.2 |
| C7-C9-N10 | 126.5 |
| C7-C9-N13 | 123.4 |

CCOc1cc(C(F)(F)F)c[nH]1

| bond | length (Å) |
| --- | --- |
| C1-C2 | 1.506 |
| C2-O3 | 1.428 |
| O3-C4 | 1.343 |
| C4:C5 | 1.371 |
| C5:C6 | 1.430 |
| C6-C7 | 1.478 |
| C7-F8 | 1.343 |
| C7-F9 | 1.343 |
| C7-F10 | 1.339 |
| C6:C11 | 1.366 |
| C11:N12 | 1.373 |
| N12:C4 | 1.364 |
| C1-H13 | 1.089 |
| C1-H14 | 1.088 |
| C1-H15 | 1.088 |
| C2-H16 | 1.092 |
| C2-H17 | 1.092 |
| C5-H18 | 1.074 |
| C11-H19 | 1.074 |
| N12-H20 | 1.002 |

| angle | value (degrees) |
| --- | --- |
| C1-C2-O3 | 107.7 |
| C2-O3-C4 | 113.9 |
| O3-C4-C5 | 133.6 |
| O3-C4-N12 | 117.2 |
| C5-C4-N12 | 109.2 |
| C4-C5-C6 | 105.5 |
| C5-C6-C7 | 125.9 |
| C5-C6-C11 | 108.8 |
| C7-C6-C11 | 125.4 |
| C6-C7-F8 | 112.3 |
| C6-C7-F9 | 112.3 |
| C6-C7-F10 | 111.7 |
| F8-C7-F9 | 106.0 |
| F8-C7-F10 | 107.1 |